# Reaction enthalpies from bond strengths (calculated, isolated molecules, 298.15 K, bond dissociation enthalpies in kJ/mol, from a machine-learned potential, ±3 kJ/mol)

N#Cc1ccc2c(C=O)c[nH]c2c1 + chloromethane, CCl -> acetonitrile, CC#N + O=Cc1c[nH]c2cc(Cl)ccc12: ΔH -5.8 kJ/mol
  broken: C-C in N#Cc1ccc2c(C=O)c[nH]c2c1 561.7, C-Cl in chloromethane, CCl 349.7
  formed: C-C in acetonitrile, CC#N 511.7, C-Cl in O=Cc1c[nH]c2cc(Cl)ccc12 405.5